Bonds broken and formed, calculated (gas phase, 298.15 K, bond dissociation enthalpies in kcal/mol, ±0.6 kcal/mol):

CN(C)c1cccc(CCF)c1 + CCl -> C + CN(C)c1cc(CCF)ccc1Cl
Broken: H-C in CN(C)c1cccc(CCF)c1 111.5, C-Cl in CCl 83.6
Formed: H-C in C 104.7, C-Cl in CN(C)c1cc(CCF)ccc1Cl 93.6
ΔH = 195.1 - 198.3 = -3.2 kcal/mol

CN(C)c1cccc(CC[N+](=O)[O-])c1 + [H][H] -> CN(C)c1ccccc1 + CC[N+](=O)[O-]
Broken: C-C in CN(C)c1cccc(CC[N+](=O)[O-])c1 104.8, H-H in [H][H] 104.1
Formed: C-H in CN(C)c1ccccc1 112.1, C-H in CC[N+](=O)[O-] 102.9
ΔH = 208.9 - 215.0 = -6.1 kcal/mol